# Bond lengths and angles, calculated (gas phase, atoms numbered as in the SMILES, hydrogens last)

## N#CCCCN

| bond | length (Å) |
| --- | --- |
| N1#C2 | 1.156 |
| C2-C3 | 1.463 |
| C3-C4 | 1.530 |
| C4-C5 | 1.521 |
| C5-N6 | 1.462 |
| C3-H7 | 1.089 |
| C3-H8 | 1.089 |
| C4-H9 | 1.092 |
| C4-H10 | 1.090 |
| C5-H11 | 1.094 |
| C5-H12 | 1.091 |
| N6-H13 | 1.010 |
| N6-H14 | 1.012 |

| angle | value (degrees) |
| --- | --- |
| N1-C2-C3 | 178.0 |
| C2-C3-C4 | 111.4 |
| C3-C4-C5 | 112.3 |
| C4-C5-N6 | 110.0 |

## CN(C)[C@@](O)(SCNN)N1CS[C@@H](Cl)c2onnc21

| bond | length (Å) |
| --- | --- |
| C1-N2 | 1.465 |
| N2-C3 | 1.471 |
| N2-C4 | 1.440 |
| C4-O5 | 1.400 |
| C4-S6 | 1.850 |
| S6-C7 | 1.833 |
| C7-N8 | 1.436 |
| N8-N9 | 1.422 |
| C4-N10 | 1.467 |
| N10-C11 | 1.444 |
| C11-S12 | 1.827 |
| S12-C13 | 1.800 |
| C13-Cl14 | 1.804 |
| C13-C15 | 1.472 |
| C15:O16 | 1.344 |
| O16:N17 | 1.401 |
| N17:N18 | 1.265 |
| N18:C19 | 1.375 |
| C19-N10 | 1.369 |
| C19:C15 | 1.360 |
| C1-H20 | 1.084 |
| C1-H21 | 1.088 |
| C1-H22 | 1.094 |
| C3-H23 | 1.086 |
| C3-H24 | 1.088 |
| C3-H25 | 1.092 |
| O5-H26 | 0.968 |
| C7-H27 | 1.090 |
| C7-H28 | 1.088 |
| N8-H29 | 1.010 |
| N9-H30 | 1.018 |
| N9-H31 | 1.011 |
| C11-H32 | 1.092 |
| C11-H33 | 1.084 |
| C13-H34 | 1.086 |

| angle | value (degrees) |
| --- | --- |
| C1-N2-C3 | 108.1 |
| C1-N2-C4 | 114.2 |
| C3-N2-C4 | 111.5 |
| N2-C4-O5 | 109.0 |
| N2-C4-S6 | 114.2 |
| N2-C4-N10 | 107.9 |
| O5-C4-S6 | 103.5 |
| O5-C4-N10 | 109.8 |
| S6-C4-N10 | 112.3 |
| C4-S6-C7 | 107.4 |
| S6-C7-N8 | 118.9 |
| C7-N8-N9 | 115.8 |
| C4-N10-C11 | 125.5 |
| C4-N10-C19 | 120.1 |